Computed reaction enthalpies from bond strengths (isolated molecules, 298.15 K, bond dissociation enthalpies in kJ/mol, machine-learned potential, ±2 kJ/mol):

N#CC1COC(F)C1 + CCl (chloromethane) → C (methane) + N#CC1COC(F)(Cl)C1
Broken: H-C in N#CC1COC(F)C1 423.8, C-Cl in CCl (chloromethane) 349.7
Formed: H-C in C (methane) 438.0, C-Cl in N#CC1COC(F)(Cl)C1 355.6
ΔH = 773.5 - 793.6 = -20.1 kJ/mol

NC(=O)C1CC(F)CO1 + Cl (hydrogen chloride) → NC(=O)C1(Cl)CC(F)CO1 + [H][H] (hydrogen)
Broken: C-H in NC(=O)C1CC(F)CO1 363.0, Cl-H in Cl (hydrogen chloride) 431.1
Formed: C-Cl in NC(=O)C1(Cl)CC(F)CO1 302.1, H-H in [H][H] (hydrogen) 435.4
ΔH = 794.1 - 737.5 = 56.6 kJ/mol

NC(=O)C1COC(F)C1 + Cl (hydrogen chloride) → NC(=O)C1CC(F)OC1Cl + [H][H] (hydrogen)
Broken: C-H in NC(=O)C1COC(F)C1 401.8, Cl-H in Cl (hydrogen chloride) 431.1
Formed: C-Cl in NC(=O)C1CC(F)OC1Cl 345.3, H-H in [H][H] (hydrogen) 435.4
ΔH = 832.9 - 780.7 = 52.2 kJ/mol

NC1CC(C(=O)O)CO1 + O (water) → O=C(O)O + NC1CCCO1
Broken: C-C in NC1CC(C(=O)O)CO1 377.4, O-H in O (water) 496.4
Formed: C-O in O=C(O)O 465.2, C-H in NC1CCCO1 409.4
ΔH = 873.8 - 874.6 = -0.8 kJ/mol

NC1CC(O)CO1 + C (methane) → COC1COC(N)C1 + [H][H] (hydrogen)
Broken: O-H in NC1CC(O)CO1 442.6, C-H in C (methane) 438.0
Formed: O-C in COC1COC(N)C1 348.8, H-H in [H][H] (hydrogen) 435.4
ΔH = 880.6 - 784.2 = 96.4 kJ/mol